Bond strengths of COC(O)CC1CCC1 (calculated, isolated molecules, 298.15 K, ±0.02 eV)

bond	radicals formed	bond dissociation enthalpy (eV)
C-O	[CH3] + [O]C(O)CC1CCC1	3.606
C-O	C[O] + O[CH]CC1CCC1	3.951
C-O	CO[CH]CC1CCC1 + [OH]	4.307
C-C	CO[CH]O + [CH2]C1CCC1	3.837
C-C	[CH2]C(O)OC + [CH]1CCC1	3.977
C-H	[CH2]OC(O)CC1CCC1 + [H]	4.215
C-H	CO[C](O)CC1CCC1 + [H]	4.195
O-H	COC([O])CC1CCC1 + [H]	4.572
C-H	COC(O)[CH]C1CCC1 + [H]	4.322
C-H	COC(O)C[C]1CCC1 + [H]	4.246
C-H	COC(O)CC1[CH]CC1 + [H]	4.363
C-H	COC(O)CC1C[CH]C1 + [H]	4.341